Enthalpies of homolysis of CCCCC(F)(F)F (calculated, gas phase, 298.15 K, ±1.9 kJ/mol)

{"bond": "C-C", "radicals_formed": "methyl radical ([CH3]) + [CH2]CCC(F)(F)F", "enthalpy_of_homolysis_kj_per_mol": 376.0}
{"bond": "C-C", "radicals_formed": "ethyl radical ([CH2]C) + [CH2]CC(F)(F)F", "enthalpy_of_homolysis_kj_per_mol": 375.5}
{"bond": "C-C", "radicals_formed": "[CH2]CC + [CH2]C(F)(F)F", "enthalpy_of_homolysis_kj_per_mol": 389.7}
{"bond": "C-C", "radicals_formed": "[CH2]CCC + F[C](F)F", "enthalpy_of_homolysis_kj_per_mol": 426.2}
{"bond": "C-F", "radicals_formed": "CCCC[C](F)F + fluorine atom ([F])", "enthalpy_of_homolysis_kj_per_mol": 535.2}
{"bond": "C-H", "radicals_formed": "[CH2]CCCC(F)(F)F + hydrogen atom ([H])", "enthalpy_of_homolysis_kj_per_mol": 424.8}
{"bond": "C-H", "radicals_formed": "C[CH]CCC(F)(F)F + hydrogen atom ([H])", "enthalpy_of_homolysis_kj_per_mol": 414.0}
{"bond": "C-H", "radicals_formed": "CC[CH]CC(F)(F)F + hydrogen atom ([H])", "enthalpy_of_homolysis_kj_per_mol": 417.9}
{"bond": "C-H", "radicals_formed": "CCC[CH]C(F)(F)F + hydrogen atom ([H])", "enthalpy_of_homolysis_kj_per_mol": 426.9}